# Conformers, calculated (gas phase, atoms numbered as in the SMILES, hydrogens last, ±0.1 kcal/mol)

## CO[C@@H]1CCC[C@@H](S(=O)(=O)c2nccs2)C1

conformer  shape                                                                                         relative energy (kcal/mol)
1          C1-O2-C3-C4 -175°; C6-C7-S8-O9 -59°; C7-S8-C11-N12 52°; O2 on C3 axial; S8 on C7 equatorial   0.00
2          C1-O2-C3-C4 -69°; C6-C7-S8-O9 76°; C7-S8-C11-N12 57°; O2 on C3 axial; S8 on C7 equatorial     0.54
3          C1-O2-C3-C4 -172°; C6-C7-S8-O9 -55°; C7-S8-C11-N12 -68°; O2 on C3 axial; S8 on C7 equatorial  0.73
4          C1-O2-C3-C4 -171°; C6-C7-S8-O9 49°; C7-S8-C11-N12 72°; O2 on C3 axial; S8 on C7 equatorial    0.94
5          C1-O2-C3-C4 -69°; C6-C7-S8-O9 -180°; C7-S8-C11-N12 71°; O2 on C3 axial; S8 on C7 equatorial   1.27

## CO[C@@H]1CCC[C@H](S(=O)(=O)c2nccs2)C1

conformer  shape                                                                                              relative energy (kcal/mol)
1          C1-O2-C3-C4 -168°; C6-C7-S8-O9 55°; C7-S8-C11-N12 -67°; O2 on C3 equatorial; S8 on C7 equatorial   0.00
2          C1-O2-C3-C4 -72°; C6-C7-S8-O9 43°; C7-S8-C11-N12 66°; O2 on C3 equatorial; S8 on C7 equatorial     0.14
3          C1-O2-C3-C4 -170°; C6-C7-S8-O9 58°; C7-S8-C11-N12 69°; O2 on C3 equatorial; S8 on C7 equatorial    0.59
4          C1-O2-C3-C4 -169°; C6-C7-S8-O9 179°; C7-S8-C11-N12 -70°; O2 on C3 equatorial; S8 on C7 equatorial  0.60
5          C1-O2-C3-C4 -73°; C6-C7-S8-O9 -47°; C7-S8-C11-N12 -70°; O2 on C3 equatorial; S8 on C7 equatorial   1.00

## CO[C@@H]1CCC[C@@]1(S)/C(=N/O)B(O)O

conformer  shape                                                                                                                               relative energy (kcal/mol)
1          C1-O2-C3-C4 -81°; C6-C7-S8-H25 -154°; C6-C7-C9-N10 117°; C9-N10-O11-H26 -177°; C7-C9-B12-O13 26°; hydrogen bond O14-H···O11 1.94 Å  0.00
2          C1-O2-C3-C4 -68°; C6-C7-S8-H25 65°; C6-C7-C9-N10 -5°; C9-N10-O11-H26 -10°; C7-C9-B12-O13 34°; hydrogen bond O11-H···O14 1.83 Å      1.98
3          C1-O2-C3-C4 -172°; C6-C7-S8-H25 66°; C6-C7-C9-N10 -108°; C9-N10-O11-H26 177°; C7-C9-B12-O13 159°; hydrogen bond O13-H···O11 1.88 Å  2.55
4          C1-O2-C3-C4 -101°; C6-C7-S8-H25 -19°; C6-C7-C9-N10 115°; C9-N10-O11-H26 7°; C7-C9-B12-O13 156°; hydrogen bond O11-H···O13 1.81 Å    5.57
5          C1-O2-C3-C4 -92°; C6-C7-S8-H25 42°; C6-C7-C9-N10 111°; C9-N10-O11-H26 -8°; C7-C9-B12-O13 23°; hydrogen bond O11-H···O14 1.83 Å      10.42

## CO[C@@H]1CCC[C@]1(S)/C(=N/O)B(O)O

conformer  shape                                                                                                                                                              relative energy (kcal/mol)
1          C1-O2-C3-C4 -82°; C6-C7-S8-H25 -50°; C6-C7-C9-N10 19°; C9-N10-O11-H26 177°; C7-C9-B12-O13 -4°; hydrogen bond O14-H···O11 1.84 Å                                    0.00
2          C1-O2-C3-C4 -82°; C6-C7-S8-H25 -71°; C6-C7-C9-N10 18°; C9-N10-O11-H26 179°; C7-C9-B12-O13 -35°; hydrogen bond O14-H···O11 2.10 Å                                   0.54
3          C1-O2-C3-C4 -145°; C6-C7-S8-H25 -63°; C6-C7-C9-N10 -2°; C9-N10-O11-H26 179°; C7-C9-B12-O13 50°; hydrogen bond O13-H···O2 1.75 Å; hydrogen bond O14-H···O11 2.18 Å  2.37
4          C1-O2-C3-C4 -79°; C6-C7-S8-H25 80°; C6-C7-C9-N10 28°; C9-N10-O11-H26 7°; C7-C9-B12-O13 -22°; hydrogen bond O11-H···O14 1.82 Å                                      11.12
5          C1-O2-C3-C4 -99°; C6-C7-S8-H25 174°; C6-C7-C9-N10 -147°; C9-N10-O11-H26 -2°; C7-C9-B12-O13 4°; hydrogen bond O11-H···O14 1.79 Å                                    11.30

## CO[C@@H]1CCC[C@@H]1C#Cc1cc(Cc2nnc[nH]2)c2nn[nH]c2n1

conformer  shape                                                                                             relative energy (kcal/mol)
1          C1-O2-C3-C4 -83°; C11-C12-C13-C14 -118°; C12-C13-C14-N15 119°; hydrogen bond N18-H···N20 2.09 Å   0.00
2          C1-O2-C3-C4 -175°; C11-C12-C13-C14 117°; C12-C13-C14-N15 -118°; hydrogen bond N18-H···N20 2.09 Å  0.15
3          C1-O2-C3-C4 -147°; C11-C12-C13-C14 -116°; C12-C13-C14-N15 117°; hydrogen bond N18-H···N20 2.11 Å  0.28
4          C1-O2-C3-C4 -81°; C11-C12-C13-C14 -119°; C12-C13-C14-N15 119°; hydrogen bond N18-H···N20 2.08 Å   0.50
5          C1-O2-C3-C4 -84°; C11-C12-C13-C14 118°; C12-C13-C14-N15 -119°; hydrogen bond N18-H···N20 2.08 Å   0.56

## CO[C@@H]1CCC[C@H]1C#Cc1cc(Cc2nnc[nH]2)c2nn[nH]c2n1

conformer  shape                                                                                             relative energy (kcal/mol)
1          C1-O2-C3-C4 -173°; C11-C12-C13-C14 -117°; C12-C13-C14-N15 119°; hydrogen bond N18-H···N20 2.09 Å  0.00
2          C1-O2-C3-C4 -173°; C11-C12-C13-C14 118°; C12-C13-C14-N15 -118°; hydrogen bond N18-H···N20 2.09 Å  0.01
3          C1-O2-C3-C4 -168°; C11-C12-C13-C14 -118°; C12-C13-C14-N15 119°; hydrogen bond N18-H···N20 2.09 Å  0.25
4          C1-O2-C3-C4 -168°; C11-C12-C13-C14 -117°; C12-C13-C14-N15 119°; hydrogen bond N18-H···N20 2.09 Å  0.27
5          C1-O2-C3-C4 -168°; C11-C12-C13-C14 119°; C12-C13-C14-N15 -119°; hydrogen bond N18-H···N20 2.08 Å  0.40